## Conformers, calculated (isolated molecules, atoms numbered as in the SMILES, hydrogens last, ±0.4 kJ/mol)

### CO[C@H]1S[C@H]([N+](=O)[O-])[C@@H]2[C@@H]3[C@H](CS)C[C@@H](C)C[C@]3(CO)CC[C@@H]2S1

conformer	shape	relative energy (kJ/mol)
1	C1-O2-C3-S4 164°; S4-C5-N6-O7 -9°; C10-C11-C12-S13 164°; C11-C12-S13-H35 -63°; C17-C18-C19-O20 -63°	0.00
2	C1-O2-C3-S4 70°; S4-C5-N6-O7 171°; C10-C11-C12-S13 161°; C11-C12-S13-H35 78°; C17-C18-C19-O20 -68°	1.40
3	C1-O2-C3-S4 164°; S4-C5-N6-O7 -168°; C10-C11-C12-S13 56°; C11-C12-S13-H35 61°; C17-C18-C19-O20 -177°; hydrogen bond O20-H···O7 2.00 Å	11.29
4	C1-O2-C3-S4 164°; S4-C5-N6-O7 -23°; C10-C11-C12-S13 162°; C11-C12-S13-H35 -68°; C17-C18-C19-O20 68°	13.62
5	C1-O2-C3-S4 86°; S4-C5-N6-O7 103°; C10-C11-C12-S13 58°; C11-C12-S13-H35 177°; C17-C18-C19-O20 -174°	15.23

### N[C@H](CCl)CCc1ccccc1

conformer	shape	relative energy (kJ/mol)
1	H13-N1-C2-C3 58°; N1-C2-C3-Cl4 -62°; N1-C2-C5-C6 -62°; C2-C5-C6-C7 -62°; C5-C6-C7-C8 -78°	0.00
2	H13-N1-C2-C3 -56°; N1-C2-C3-Cl4 64°; N1-C2-C5-C6 -62°; C2-C5-C6-C7 -59°; C5-C6-C7-C8 -68°	1.03
3	H13-N1-C2-C3 -56°; N1-C2-C3-Cl4 65°; N1-C2-C5-C6 -63°; C2-C5-C6-C7 -176°; C5-C6-C7-C8 -85°	2.21
4	H13-N1-C2-C3 -60°; N1-C2-C3-Cl4 65°; N1-C2-C5-C6 -175°; C2-C5-C6-C7 58°; C5-C6-C7-C8 -109°	3.72
5	H13-N1-C2-C3 -60°; N1-C2-C3-Cl4 63°; N1-C2-C5-C6 -84°; C2-C5-C6-C7 62°; C5-C6-C7-C8 70°	4.16

### Br[C@]1(Sc2ccccc2)CCCSCC1

conformer	shape	relative energy (kJ/mol)
1	Br1-C2-S3-C4 69°; C2-S3-C4-C5 97°	0.00
2	Br1-C2-S3-C4 -69°; C2-S3-C4-C5 -98°	1.41
3	Br1-C2-S3-C4 65°; C2-S3-C4-C5 -88°	3.15

### C[Si](C)(C)COCCl

conformer	shape	relative energy (kJ/mol)
1	C1-Si2-C5-O6 58°; Si2-C5-O6-C7 178°; C5-O6-C7-Cl8 -72°	0.00
2	C1-Si2-C5-O6 60°; Si2-C5-O6-C7 -104°; C5-O6-C7-Cl8 -73°	8.34
3	C1-Si2-C5-O6 180°; Si2-C5-O6-C7 -180°; C5-O6-C7-Cl8 -180°	15.61
4	C1-Si2-C5-O6 -59°; Si2-C5-O6-C7 -101°; C5-O6-C7-Cl8 177°	26.00

### CC[C@]12CNCC[C@H]1c1ccccc1[C@H](C(C)(C)C)S2

conformer	shape	relative energy (kJ/mol)
1	C1-C2-C3-C4 170°; C14-C15-C16-C17 176°; C2 on C3 axial; S20 on C3 equatorial; C9 on C8 axial	0.00
2	C1-C2-C3-C4 -57°; C14-C15-C16-C17 173°; C2 on C3 axial; S20 on C3 equatorial; C9 on C8 axial	1.49
3	C1-C2-C3-C4 171°; C14-C15-C16-C17 -63°; C2 on C3 axial; S20 on C3 equatorial; C9 on C8 axial	2.01
4	C1-C2-C3-C4 -58°; C14-C15-C16-C17 -61°; C2 on C3 equatorial; S20 on C3 axial; C9 on C8 equatorial	12.45
5	C1-C2-C3-C4 68°; C14-C15-C16-C17 -61°; C2 on C3 equatorial; S20 on C3 axial; C9 on C8 equatorial	16.77

### CC[C@]12CNCC[C@H]1c1ccccc1[C@@H](C(C)(C)C)S2

conformer	shape	relative energy (kJ/mol)
1	C1-C2-C3-C4 -55°; C14-C15-C16-C17 -177°; C2 on C3 equatorial; S20 on C3 axial; C9 on C8 equatorial	0.00
2	C1-C2-C3-C4 74°; C14-C15-C16-C17 -60°; C2 on C3 equatorial; S20 on C3 axial; C9 on C8 equatorial	1.96
3	C1-C2-C3-C4 -172°; C14-C15-C16-C17 -176°; C2 on C3 equatorial; S20 on C3 axial; C9 on C8 equatorial	7.17
4	C1-C2-C3-C4 -53°; C14-C15-C16-C17 -173°; C2 on C3 axial; S20 on C3 equatorial; C9 on C8 axial	8.54
5	C1-C2-C3-C4 179°; C14-C15-C16-C17 68°; C2 on C3 axial; S20 on C3 equatorial; C9 on C8 axial	8.56